# Calculated conformers (gas phase, atoms numbered as in the SMILES, hydrogens last, machine-learned potential, ±0.1 kcal/mol)

## COC(=O)[C@H]1C[C@@H](NN)CSC[C@H]1Cl

conformer,shape,relative energy (kcal/mol)
1,C1-O2-C3-O4 1°; O2-C3-C5-C6 19°; C6-C7-N8-N9 -177°; C7-N8-N9-H23 -96°,0.00
2,C1-O2-C3-O4 -2°; O2-C3-C5-C6 -179°; C6-C7-N8-N9 -67°; C7-N8-N9-H23 87°,0.54
3,C1-O2-C3-O4 -2°; O2-C3-C5-C6 -179°; C6-C7-N8-N9 65°; C7-N8-N9-H23 89°,0.87
4,C1-O2-C3-O4 -3°; O2-C3-C5-C6 117°; C6-C7-N8-N9 -171°; C7-N8-N9-H23 87°,1.13
5,C1-O2-C3-O4 0°; O2-C3-C5-C6 33°; C6-C7-N8-N9 65°; C7-N8-N9-H23 90°,1.72

## CC(C)(C)[C@H]1SCC[C@H]2CCCC[C@H]21

conformer,shape,relative energy (kcal/mol)
1,C1-C2-C5-S6 -168°; C2 on C5 equatorial; C10 on C9 equatorial; C13 on C14 axial; C8 on C9 axial; C5 on C14 equatorial,0.00
2,C1-C2-C5-S6 71°,5.00
3,C1-C2-C5-S6 60°,6.96

## CC(C)(C)[C@H]1SCC[C@H]2CCCC[C@@H]21

conformer,shape,relative energy (kcal/mol)
1,C1-C2-C5-S6 155°; C2 on C5 equatorial; C10 on C9 equatorial; C13 on C14 equatorial; C8 on C9 equatorial; C5 on C14 equatorial,0.00
2,C1-C2-C5-S6 173°,0.30
3,C1-C2-C5-S6 -179°,5.97
4,C1-C2-C5-S6 155°,6.80

## CC(C)(C)[C@H]1SCC[C@@H]2CCCC[C@H]21

conformer,shape,relative energy (kcal/mol)
1,C1-C2-C5-S6 147°; C2 on C5 axial; C10 on C9 equatorial; C13 on C14 equatorial; C8 on C9 equatorial; C5 on C14 equatorial,0.00
2,C1-C2-C5-S6 67°,0.70
3,C1-C2-C5-S6 66°,4.16

## C/C(S)=C/c1ccco1

conformer,shape,relative energy (kcal/mol)
1,C1-C2-S3-H13 180°; C2-C4-C5-C6 -179°,0.00
2,C1-C2-S3-H13 0°; C2-C4-C5-C6 180°,0.02
3,C1-C2-S3-H13 162°; C2-C4-C5-C6 -26°,0.57

## C/C(S)=C\c1ccco1

conformer,shape,relative energy (kcal/mol)
1,C1-C2-S3-H13 -33°; C2-C4-C5-C6 180°,0.00
2,C1-C2-S3-H13 -35°; C2-C4-C5-C6 -23°,0.33
3,C1-C2-S3-H13 -175°; C2-C4-C5-C6 -176°,0.45